# Computed isomers (gas phase, 298.15 K)

## C2H7N3 (±0.15 kcal/mol)

isomer: enthalpy above the lowest of these (kcal/mol)
- N/C=N\CN: 1.4
- N/C=N/CN: 0.0

## C9H13NO (±0.2 kcal/mol)

- C=C[C@@H](O/C=C\C#N)C(C)C: 0.1
- C=C[C@@H](O/C=C/C#N)C(C)C: 0.0

## C10H18N2O5 (±0.7 kcal/mol)

- COC(=O)[C@@H]1[C@@H](N(C)C)C[C@@]1(CCO)[N+](=O)[O-]: 46.5
- COC(=O)[C@@]1(N(C)C)C[C@H](O)CC[C@H]1[N+](=O)[O-]: 28.6
- CC(=O)O[C@@H](C[N+](=O)[O-])C(=O)NCC(C)(C)C: 0.0